Calculated positions (Å), relaxed positions (Å), forces (meV/Å, ±9) and work on the way back, half of force times distance (meV), a distorted molecule. Atoms in the order of the SMILES, hydrogens last

**C=C[C@@H](CCl)OC/C=C/OC(F)(F)F**

| atom | x (Å) | y (Å) | z (Å) | x0 (Å) | y0 (Å) | z0 (Å) | Fx (meV/Å) | Fy (meV/Å) | Fz (meV/Å) | work (meV) |
| --- | --- | --- | --- | --- | --- | --- | --- | --- | --- | --- |
| C1 | -1.225 | 0.623 | 3.077 | -1.120 | 0.637 | 3.100 | 3675 | 7271 | -805 | 235 |
| C2 | -0.649 | 1.423 | 2.052 | -0.709 | 1.449 | 2.128 | -2060 | -522 | 6457 | 300 |
| C3 | -0.540 | 1.084 | 0.709 | -0.625 | 1.039 | 0.687 | -2858 | -4351 | -4275 | 266 |
| C4 | -1.523 | 1.898 | -0.144 | -1.587 | 1.871 | -0.132 | -2883 | -3195 | 255 | 137 |
| Cl5 | -1.737 | 1.297 | -1.910 | -1.707 | 1.298 | -1.815 | 510 | 518 | 1594 | 84 |
| O6 | 0.683 | 1.242 | 0.151 | 0.674 | 1.280 | 0.165 | 1539 | 1301 | -1239 | 9 |
| C7 | 1.649 | 0.382 | 0.620 | 1.657 | 0.390 | 0.656 | 1571 | -461 | 2272 | 45 |
| C8 | 1.721 | -0.960 | -0.080 | 1.689 | -0.921 | -0.070 | -917 | 2232 | 234 | 59 |
| C9 | 1.063 | -1.105 | -1.201 | 1.032 | -1.126 | -1.201 | -538 | -1874 | -934 | 28 |
| O10 | 1.120 | -2.437 | -1.841 | 1.134 | -2.360 | -1.833 | -318 | 2741 | 1416 | 109 |
| C11 | 0.235 | -2.547 | -2.799 | 0.324 | -2.530 | -2.894 | 3239 | -1273 | -5100 | 376 |
| F12 | 0.548 | -1.702 | -3.944 | 0.567 | -1.646 | -3.864 | -967 | -597 | 2467 | 73 |
| F13 | -1.005 | -2.368 | -2.510 | -0.964 | -2.406 | -2.571 | -560 | -229 | 160 | -12 |
| F14 | 0.536 | -3.781 | -3.394 | 0.526 | -3.743 | -3.369 | -1631 | 1235 | 1421 | 49 |
| H15 | -1.359 | -0.307 | 2.869 | -1.410 | -0.384 | 2.888 | -1349 | -5739 | -1232 | 244 |
| H16 | -1.128 | 0.905 | 4.143 | -1.182 | 0.969 | 4.127 | -493 | 132 | -938 | 25 |
| H17 | -0.368 | 2.431 | 2.289 | -0.409 | 2.468 | 2.348 | 240 | 432 | 304 | 12 |
| H18 | -0.846 | -0.064 | 0.559 | -0.885 | -0.021 | 0.590 | 285 | 2033 | 405 | 44 |
| H19 | -2.582 | 1.790 | 0.304 | -2.584 | 1.817 | 0.295 | 1769 | 198 | -735 | 4 |
| H20 | -1.256 | 2.884 | -0.150 | -1.253 | 2.904 | -0.166 | 743 | 2560 | -422 | 30 |
| H21 | 1.480 | 0.244 | 1.773 | 1.514 | 0.216 | 1.728 | 531 | -45 | -1901 | 52 |
| H22 | 2.644 | 0.886 | 0.494 | 2.611 | 0.904 | 0.539 | -850 | -317 | 220 | 16 |
| H23 | 2.313 | -1.671 | 0.388 | 2.295 | -1.714 | 0.348 | 921 | -1433 | 482 | 13 |
| H24 | 0.404 | -0.342 | -1.632 | 0.410 | -0.388 | -1.685 | 401 | -614 | -104 | 18 |

Sum of the work: 2217 meV. Energy above the relaxed shape: 2262 meV